Computed geometry (gas phase, Å, at the energy minimum)

19
C5H10O4
H -1.42 -1.05 1.62
H 0.16 -0.51 2.23
H 1.78 -2.37 0.70
O -0.69 1.33 0.68
C -0.34 -1.15 1.50
H 0.43 2.61 -2.79
H -0.18 -2.95 2.62
H 0.80 2.91 -1.09
C 0.19 0.90 -1.52
C -0.20 0.55 -0.11
H -0.38 -3.19 0.88
C 0.11 -2.58 1.64
O 1.51 -2.70 1.56
C 0.12 2.39 -1.77
H 1.19 0.51 -1.72
O -1.19 2.89 -1.65
O 0.04 -0.73 0.17
H -1.44 2.76 -0.73
H -0.49 0.37 -2.20
SMILES: O=C(CCO)OCCO